Computed geometry (isolated molecules, Å, at the energy minimum)

28
C10H14N2OS
H -0.17 2.01 -0.09
C -1.51 -0.16 -1.00
C 0.02 1.59 2.00
H 0.92 -2.21 -2.20
H -1.20 -1.15 3.56
C -0.26 0.70 3.05
C 0.29 0.35 -2.52
C -0.97 -0.46 2.76
C -0.39 1.32 0.71
C -1.38 -0.73 1.46
H -1.93 -1.64 1.26
H 0.56 2.51 2.22
H 1.70 0.69 -4.05
N -0.38 -0.60 -1.82
H -1.94 0.71 -1.48
H 0.91 1.62 4.43
N 0.11 1.01 4.36
H 1.49 -1.03 -3.72
H 0.55 -1.94 -0.50
H 2.81 1.17 -1.71
C 0.14 -1.91 -1.51
C 1.54 -0.05 -3.27
H 0.22 0.21 4.96
S 2.98 -0.07 -2.16
O -0.08 1.52 -2.57
C -1.10 0.15 0.42
H -2.25 -0.97 -1.00
H -0.68 -2.64 -1.58
SMILES: CN(Cc1ccc(N)cc1)C(=O)CS

26
C14H11N
H 2.40 -0.11 3.81
C 0.64 -1.76 0.79
C 1.49 -2.51 1.59
H 0.74 -0.42 -4.11
C -0.43 0.38 -1.18
C -0.50 0.40 0.22
C 0.16 0.01 -3.31
C 1.90 -0.58 2.96
C 0.41 -0.40 1.06
H -1.31 1.31 -4.25
C 1.05 0.17 2.16
C 2.13 -1.92 2.68
C -1.47 1.23 0.77
C -1.27 1.15 -2.00
H 1.19 -0.89 -1.68
H 0.12 -2.23 -0.03
C -2.25 1.96 -1.41
H 0.89 1.22 2.38
H -1.57 1.27 1.85
H 1.65 -3.55 1.37
C -2.33 2.00 -0.03
H -3.07 2.62 0.45
N 0.44 -0.31 -2.00
H 2.79 -2.51 3.30
H -2.91 2.56 -2.02
C -0.88 0.89 -3.36
SMILES: c1ccc(-c2cccc3cc[nH]c23)cc1

29
C13H10N4OS
C 1.84 -0.14 -0.80
C 0.13 -2.68 -2.88
C -1.53 1.10 1.72
C 1.59 -1.15 -1.79
H -0.83 -3.15 -3.03
H 4.43 1.56 0.10
C 3.38 1.33 0.22
H -1.73 -1.68 -1.13
H -0.60 1.63 1.92
C 0.82 0.28 0.02
C -2.65 2.46 3.52
S -4.24 0.90 2.46
O 3.10 0.33 -0.75
C 0.30 -1.70 -1.89
H 2.78 2.22 0.04
C -2.65 1.51 2.53
H 1.17 -3.75 -4.42
C -0.74 -1.25 -1.03
H 1.00 1.04 0.76
H -2.53 -0.34 0.58
C -0.49 -0.28 -0.10
N -3.85 2.66 4.14
H 3.19 0.96 1.23
N -4.79 1.91 3.70
C 1.22 -3.01 -3.64
N 2.63 -1.53 -2.58
N 2.44 -2.44 -3.49
C -1.59 0.16 0.76
H -1.80 3.05 3.83
SMILES: COc1cc(/C=C/c2cnns2)cc2ccnnc12